Enthalpies of homolysis, computed (gas phase, 298.15 K, ±2 kJ/mol)

**C#CCC(C=C)N=C=O**

bond: radicals formed; enthalpy of homolysis (kJ/mol)
C-H: [C]#CCC(C=C)N=C=O + [H]; 559
C-C: [C]#C + [CH2]C(C=C)N=C=O; 530
C-H: [CH]=CC(CC#C)N=C=O + [H]; 467
C-H: C#CCC([C]=C)N=C=O + [H]; 457
C-C: C#CC[CH]N=C=O + [CH]=C; 394
C-H: C#C[CH]C(C=C)N=C=O + [H]; 379
C-H: C#CC[C](C=C)N=C=O + [H]; 335
C-N: C#CC[CH]C=C + [N]=C=O; 328
C-C: C#C[CH2] + C=C[CH]N=C=O; 251

**CC(=O)Oc1cccc2ccc(Cl)cc12**

C-H: CC(=O)Oc1cccc2ccc(Cl)[c]c12 + [H]; 481
C-H: CC(=O)Oc1[c]ccc2ccc(Cl)cc12 + [H]; 481
C-H: CC(=O)Oc1cccc2c[c]c(Cl)cc12 + [H]; 480
C-H: CC(=O)Oc1cc[c]c2ccc(Cl)cc12 + [H]; 476
C-H: CC(=O)Oc1cccc2[c]cc(Cl)cc12 + [H]; 475
C-H: CC(=O)Oc1c[c]cc2ccc(Cl)cc12 + [H]; 474
C-O: CC([O])=O + Clc1ccc2ccc[c]c2c1; 419
C-H: [CH2]C(=O)Oc1cccc2ccc(Cl)cc12 + [H]; 412
C-Cl: CC(=O)Oc1cccc2cc[c]cc12 + [Cl]; 406
C-C: [CH3] + O=[C]Oc1cccc2ccc(Cl)cc12; 391
C-O: C[C]=O + [O]c1cccc2ccc(Cl)cc12; 293

**COC(=O)Cc1cc(O)on1**

C-H: COC(=O)Cc1[c]c(O)on1 + [H]; 515
C-O: COC(=O)Cc1c[c]on1 + [OH]; 496
C-C: [CH2]C(=O)OC + Oc1c[c]no1; 433
C-O: C[O] + O=[C]Cc1cc(O)on1; 421
C-H: [CH2]OC(=O)Cc1cc(O)on1 + [H]; 417
C-O: [CH3] + [O]C(=O)Cc1cc(O)on1; 370
C-H: COC(=O)[CH]c1cc(O)on1 + [H]; 364
C-C: CO[C]=O + [CH2]c1cc(O)on1; 350
O-H: COC(=O)Cc1cc([O])on1 + [H]; 325

**O=CCOC(=O)c1cccc(Br)c1**

C-H: O=CCOC(=O)c1[c]c(Br)ccc1 + [H]; 481
C-H: O=CCOC(=O)c1[c]ccc(Br)c1 + [H]; 479
C-H: O=CCOC(=O)c1cc[c]c(Br)c1 + [H]; 478
C-H: O=CCOC(=O)c1c[c]cc(Br)c1 + [H]; 474
C-C: O=[C]OCC=O + Brc1c[c]ccc1; 455
C-O: [O]CC=O + O=[C]c1cccc(Br)c1; 420
C-H: O=[C]COC(=O)c1cccc(Br)c1 + [H]; 375
C-H: O=C[CH]OC(=O)c1cccc(Br)c1 + [H]; 370
C-Br: O=CCOC(=O)c1c[c]ccc1 + [Br]; 342
C-C: [CH]=O + [CH2]OC(=O)c1cccc(Br)c1; 337
C-O: [CH2]C=O + [O]C(=O)c1cccc(Br)c1; 336

**COCNC(=O)OCC(F)(F)F**

C-F: COCNC(=O)OC[C](F)F + [F]; 531
N-H: COC[N]C(=O)OCC(F)(F)F + [H]; 461
C-N: COC[NH] + O=[C]OCC(F)(F)F; 437
C-O: COCN[C]=O + [O]CC(F)(F)F; 417
C-H: COCNC(=O)O[CH]C(F)(F)F + [H]; 416
C-N: [CH2]OC + [NH]C(=O)OCC(F)(F)F; 411
C-H: [CH2]OCNC(=O)OCC(F)(F)F + [H]; 406
C-C: [CH2]OC(=O)NCOC + F[C](F)F; 403
C-H: CO[CH]NC(=O)OCC(F)(F)F + [H]; 400
C-O: COCNC([O])=O + [CH2]C(F)(F)F; 369
C-O: [CH3] + [O]CNC(=O)OCC(F)(F)F; 355
C-O: C[O] + [CH2]NC(=O)OCC(F)(F)F; 350

**COC(=O)C(CN)c1ncsc1COc1cnns1**

C-H: COC(=O)C(CN)c1ncsc1COc1[c]nns1 + [H]; 489
C-H: COC(=O)C(CN)c1n[c]sc1COc1cnns1 + [H]; 467
C-C: COC(=O)C(CN)c1[c]scn1 + [CH2]Oc1cnns1; 456
C-O: COC(=O)C(CN)c1ncsc1C[O] + [c]1cnns1; 434
C-C: COC(=O)[CH]CN + [c]1ncsc1COc1cnns1; 427
C-O: C[O] + NCC([C]=O)c1ncsc1COc1cnns1; 423
N-H: COC(=O)C(C[NH])c1ncsc1COc1cnns1 + [H]; 420
C-H: [CH2]OC(=O)C(CN)c1ncsc1COc1cnns1 + [H]; 417
C-H: COC(=O)C([CH]N)c1ncsc1COc1cnns1 + [H]; 392
C-H: COC(=O)[C](CN)c1ncsc1COc1cnns1 + [H]; 371
C-N: [CH2]C(C(=O)OC)c1ncsc1COc1cnns1 + [NH2]; 371
C-O: [CH3] + NCC(C([O])=O)c1ncsc1COc1cnns1; 370
C-H: COC(=O)C(CN)c1ncsc1[CH]Oc1cnns1 + [H]; 362
C-C: CO[C]=O + NC[CH]c1ncsc1COc1cnns1; 350
C-C: COC(=O)[CH]c1ncsc1COc1cnns1 + [CH2]N; 294
C-O: [CH2]c1scnc1C(CN)C(=O)OC + [O]c1cnns1; 199